Tautomeric equilibria (calculated, isolated molecules, 298.15 K, ±0.4 kcal/mol)

tautomer A: tautomer B | ΔH (A to B) (kcal/mol) | ΔG (A to B) (kcal/mol) | B at equilibrium (%)
- O=C(C=CCF)CCc1ccccc1: OC(C=CCF)=CCc1ccccc1 | 8.2 | 8.9 | <1
- O=CC(O)C(O)CO: OCC(O)=C(O)CO | 8.4 | 7.3 | <1
- O=CC(O)C(O)CO: O=C(CO)C(O)CO | -2.2 | -2.9 | >99
- O=CC(O)C(O)CO: OC=C(O)C(O)CO | 6.9 | 6.8 | <1